Conformers (computed, gas phase, atoms numbered as in the SMILES, hydrogens last, ±0.1 kcal/mol)

OC(O)Cl:

{"conformer": "1", "shape": "H5-O1-C2-O3 165°; O1-C2-O3-H7 -47°", "relative_energy_kcal_per_mol": 0.00}
{"conformer": "2", "shape": "H5-O1-C2-O3 74°; O1-C2-O3-H7 -73°", "relative_energy_kcal_per_mol": 1.11}
{"conformer": "3", "shape": "H5-O1-C2-O3 58°; O1-C2-O3-H7 59°", "relative_energy_kcal_per_mol": 1.50}

C#CC[C@@H](CN)c1ccccc1:

{"conformer": "1", "shape": "C2-C3-C4-C5 63°; C3-C4-C5-N6 -175°; C4-C5-N6-H19 -66°; C3-C4-C7-C8 121°", "relative_energy_kcal_per_mol": 0.00}
{"conformer": "2", "shape": "C2-C3-C4-C5 173°; C3-C4-C5-N6 -179°; C4-C5-N6-H19 -57°; C3-C4-C7-C8 114°", "relative_energy_kcal_per_mol": 0.41}
{"conformer": "3", "shape": "C2-C3-C4-C5 177°; C3-C4-C5-N6 64°; C4-C5-N6-H19 -171°; C3-C4-C7-C8 -37°", "relative_energy_kcal_per_mol": 0.55}
{"conformer": "4", "shape": "C2-C3-C4-C5 -51°; C3-C4-C5-N6 -54°; C4-C5-N6-H19 -164°; C3-C4-C7-C8 112°", "relative_energy_kcal_per_mol": 0.70}
{"conformer": "5", "shape": "C2-C3-C4-C5 54°; C3-C4-C5-N6 47°; C4-C5-N6-H19 161°; C3-C4-C7-C8 113°", "relative_energy_kcal_per_mol": 0.82}

CC(=O)N[C@@]1(F)OCCC[C@@H](S(N)(=O)=O)S1:

{"conformer": "1", "shape": "C1-C2-N4-C5 169°; C2-N4-C5-F6 73°; C10-C11-S12-N13 -174°; C11-S12-N13-H28 78°", "relative_energy_kcal_per_mol": 0.00}
{"conformer": "2", "shape": "C1-C2-N4-C5 -172°; C2-N4-C5-F6 53°; C10-C11-S12-N13 -171°; C11-S12-N13-H28 72°", "relative_energy_kcal_per_mol": 1.11}
{"conformer": "3", "shape": "C1-C2-N4-C5 178°; C2-N4-C5-F6 -169°; C10-C11-S12-N13 72°; C11-S12-N13-H28 -117°", "relative_energy_kcal_per_mol": 2.58}
{"conformer": "4", "shape": "C1-C2-N4-C5 -15°; C2-N4-C5-F6 -56°; C10-C11-S12-N13 71°; C11-S12-N13-H28 114°", "relative_energy_kcal_per_mol": 2.94}
{"conformer": "5", "shape": "C1-C2-N4-C5 179°; C2-N4-C5-F6 -168°; C10-C11-S12-N13 -59°; C11-S12-N13-H28 -118°", "relative_energy_kcal_per_mol": 3.52}

C=C/C=C(/CCl)C(=O)C1CCC1:

{"conformer": "1", "shape": "C1-C2-C3-C4 179°; C3-C4-C5-Cl6 -114°; C3-C4-C7-O8 25°; C4-C7-C9-C10 70°", "relative_energy_kcal_per_mol": 0.00}
{"conformer": "2", "shape": "C1-C2-C3-C4 -180°; C3-C4-C5-Cl6 113°; C3-C4-C7-O8 -23°; C4-C7-C9-C10 -170°", "relative_energy_kcal_per_mol": 0.28}
{"conformer": "3", "shape": "C1-C2-C3-C4 179°; C3-C4-C5-Cl6 114°; C3-C4-C7-O8 134°; C4-C7-C9-C10 -127°", "relative_energy_kcal_per_mol": 0.59}
{"conformer": "4", "shape": "C1-C2-C3-C4 179°; C3-C4-C5-Cl6 110°; C3-C4-C7-O8 143°; C4-C7-C9-C10 -40°", "relative_energy_kcal_per_mol": 0.86}
{"conformer": "5", "shape": "C1-C2-C3-C4 -179°; C3-C4-C5-Cl6 102°; C3-C4-C7-O8 -37°; C4-C7-C9-C10 93°", "relative_energy_kcal_per_mol": 1.33}

CP(C)[C@@H]1C[N@@]1C(F)F:

{"conformer": "1", "shape": "C1-P2-C4-C5 32°; C5-N6-C7-F8 32°", "relative_energy_kcal_per_mol": 0.00}
{"conformer": "2", "shape": "C1-P2-C4-C5 150°; C5-N6-C7-F8 151°", "relative_energy_kcal_per_mol": 0.09}
{"conformer": "3", "shape": "C1-P2-C4-C5 148°; C5-N6-C7-F8 -90°", "relative_energy_kcal_per_mol": 1.12}
{"conformer": "4", "shape": "C1-P2-C4-C5 -81°; C5-N6-C7-F8 -88°", "relative_energy_kcal_per_mol": 2.22}

CP(C)[C@@H]1C[N@]1C(F)F:

{"conformer": "1", "shape": "C1-P2-C4-C5 165°; C5-N6-C7-F8 -150°", "relative_energy_kcal_per_mol": 0.00}
{"conformer": "2", "shape": "C1-P2-C4-C5 161°; C5-N6-C7-F8 -27°", "relative_energy_kcal_per_mol": 1.71}
{"conformer": "3", "shape": "C1-P2-C4-C5 -95°; C5-N6-C7-F8 103°", "relative_energy_kcal_per_mol": 1.99}
{"conformer": "4", "shape": "C1-P2-C4-C5 15°; C5-N6-C7-F8 -37°", "relative_energy_kcal_per_mol": 5.25}